# Geometry and vibrations, computed (gas phase, Å, at the energy minimum)

## COC(=O)c1ccc(N(C)C)n1/C=C\c1cc[nH]c1, C14H17N3O2

36
COC(=O)c1ccc(N(C)C)n1/C=C\c1cc[nH]c1
C -1.2974 -0.7933 -0.9871
H -0.2037 0.4192 3.2666
C -1.9399 -1.4193 0.0592
C 1.7465 -0.8657 0.6330
O -0.8196 -0.4526 -3.2863
H 4.7054 -0.6966 1.9796
C 2.1951 0.3059 0.0516
C 0.2112 1.1934 -1.1993
H -0.9749 3.0069 0.0995
H -0.1480 2.1703 3.5067
N -0.5725 1.5695 1.5711
N 2.7383 -1.3340 1.4452
C -1.7919 -0.6046 1.2016
C -0.6746 1.3630 3.0014
H -2.1395 2.9975 1.4410
C 1.5145 1.1613 -0.9045
H 4.1592 1.3546 0.2923
H -2.3289 -2.1510 -4.5582
C -1.0824 2.8747 1.1721
H -2.0954 -3.8203 -3.9693
H 0.8199 -1.4020 0.5217
H 2.6858 -2.1815 1.9769
H -1.7146 1.3550 3.3556
H -2.1966 -0.7818 2.1821
H 2.1416 1.8521 -1.4552
C 3.8212 -0.4951 1.4030
H -0.5002 3.6472 1.6715
C -1.7002 -2.8109 -3.9655
H -0.6906 -2.7925 -4.3677
O -1.7004 -2.4059 -2.5953
C 3.5171 0.5278 0.5441
N -0.7421 0.3869 -0.5115
H -0.1794 1.8226 -1.9836
H -2.4854 -2.3430 -0.0206
C -1.2285 -1.1594 -2.3926
C -1.0489 0.5016 0.8208

Vibrational wavenumbers, cm⁻¹: 21, 45, 59, 63, 71, 100, 111, 130, 135, 163, 186, 202, 219, 238, 272, 287, 291, 308, 343, 408, 414, 452, 486, 504, 565, 585, 617, 635, 639, 672, 700, 709, 715, 760, 766, 784, 806, 817, 854, 860, 872, 904, 933, 960, 975, 984, 1049, 1064, 1080, 1083, 1096, 1123, 1160, 1167, 1180, 1186, 1197, 1217, 1221, 1250, 1252, 1290, 1315, 1323, 1372, 1400, 1407, 1438, 1444, 1464, 1473, 1477, 1483, 1491, 1495, 1502, 1505, 1510, 1514, 1525, 1552, 1596, 1600, 1698, 1761, 2965, 2977, 3062, 3085, 3091, 3134, 3142, 3147, 3167, 3174, 3216, 3246, 3254, 3255, 3269, 3276, 3690
Zero-point energy: 8.042 eV
Entropy at 298.15 K (vibrations below 60 cm^-1 counted as 60): 581.0 J/(mol K)
Rotational constants (GHz): 0.510, 0.299, 0.243

## CC(=O)N[C@H]1C[C@H]2CCS[C@H]2N1C(N)=O, C9H15N3O2S

30
CC(=O)N[C@H]1C[C@H]2CCS[C@H]2N1C(N)=O
C 1.0291 1.0927 2.5531
N -0.6532 -1.2023 -0.0617
H 0.0166 -1.3112 0.6843
N 0.4389 0.6804 -1.1167
C -0.8075 -3.6232 -0.0391
C -0.0446 2.1470 0.6265
H -0.4626 2.6661 2.6962
C 0.3817 2.3840 2.0656
C 1.1496 0.1965 -2.2037
H 0.2797 0.3527 2.8337
H 1.8162 2.1311 -0.5957
C 1.1038 1.4665 -0.1214
H -1.4270 0.6334 1.4021
C -1.2168 1.1559 0.4699
H -1.5402 0.0522 -1.4041
C -1.0900 -2.3084 -0.7154
H 1.6826 1.2543 3.4065
H -0.3888 -1.1033 -2.7665
H -2.1280 1.6708 0.1753
N 0.4544 -0.6207 -3.0423
H -0.3566 -4.2954 -0.7643
S 2.0300 0.4843 1.1587
O -1.6954 -2.2484 -1.7788
H -0.1554 -3.5241 0.8252
H -1.7545 -4.0573 0.2752
O 2.3006 0.5432 -2.4055
H -0.2807 3.0847 0.1249
C -0.8035 0.1369 -0.6101
H 1.1142 3.1910 2.1001
H 1.0075 -1.0291 -3.7721

Vibrational wavenumbers, cm⁻¹: 31, 38, 46, 71, 94, 114, 134, 186, 200, 240, 295, 318, 362, 373, 420, 458, 491, 500, 531, 589, 596, 599, 616, 631, 652, 699, 708, 745, 782, 845, 882, 904, 920, 963, 966, 991, 1018, 1051, 1060, 1068, 1075, 1099, 1123, 1150, 1172, 1200, 1220, 1228, 1258, 1281, 1300, 1306, 1328, 1347, 1354, 1362, 1377, 1397, 1413, 1440, 1480, 1487, 1495, 1497, 1512, 1550, 1660, 1724, 1754, 3049, 3054, 3059, 3074, 3080, 3099, 3120, 3124, 3132, 3143, 3154, 3157, 3513, 3586, 3703
Zero-point energy: 6.808 eV
Entropy at 298.15 K (vibrations below 60 cm^-1 counted as 60): 510.2 J/(mol K)
Rotational constants (GHz): 0.771, 0.452, 0.373

## CC(=O)N[C@H]1C[C@@H]2CCS[C@H]2N1C(N)=O, C9H15N3O2S

30
CC(=O)N[C@H]1C[C@@H]2CCS[C@H]2N1C(N)=O
H -2.7460 -2.0975 -0.5493
H 1.7312 3.6839 1.0881
H 1.5314 -1.1727 -2.7523
N 2.2732 -1.3008 -2.0866
C -0.8135 -0.7639 1.2947
H -1.3765 0.6007 -0.2093
H -0.3258 -2.1373 -0.9823
H -3.0669 0.3911 -2.2717
C -1.3954 -0.4829 -0.0789
H 2.4000 2.8211 2.4832
C 0.6929 -0.4740 1.0830
H -1.2330 -0.1390 2.0762
H 0.9151 3.7867 2.6436
H 2.2138 0.7445 1.7274
C 2.1559 -0.8192 -0.8118
N 1.2093 0.7457 1.6554
H 1.3006 -1.2622 1.5243
O -0.5615 2.1255 1.2721
O 3.1193 -0.6741 -0.0724
H -3.1609 -1.3020 -2.7769
C -0.3270 -1.0408 -0.9929
C -2.6932 -1.0113 -0.6434
C 0.6020 1.9659 1.5977
N 0.8794 -0.5264 -0.3888
H 3.2101 -1.2882 -2.4470
C 1.4807 3.1285 1.9906
S -0.8672 -0.5043 -2.6441
C -2.6436 -0.6002 -2.1294
H -0.9312 -1.8141 1.5674
H -3.5731 -0.5826 -0.1668

Vibrational wavenumbers, cm⁻¹: 17, 47, 64, 66, 83, 100, 143, 173, 183, 233, 289, 321, 349, 372, 390, 407, 459, 488, 498, 506, 550, 593, 631, 651, 671, 685, 714, 770, 804, 835, 850, 908, 934, 941, 972, 997, 1012, 1059, 1064, 1075, 1102, 1119, 1128, 1164, 1185, 1209, 1220, 1227, 1273, 1289, 1293, 1311, 1328, 1341, 1354, 1379, 1405, 1416, 1429, 1464, 1480, 1489, 1492, 1496, 1509, 1563, 1638, 1740, 1754, 2986, 3046, 3052, 3058, 3076, 3082, 3085, 3111, 3138, 3141, 3152, 3158, 3584, 3613, 3713
Zero-point energy: 6.800 eV
Entropy at 298.15 K (vibrations below 60 cm^-1 counted as 60): 516.7 J/(mol K)
Rotational constants (GHz): 0.714, 0.469, 0.344

## NCc1csnn1, C3H5N3S

12
NCc1csnn1
N -1.4465 -1.7575 1.6823
C 0.5807 -0.2527 -0.9034
H 1.5676 -0.6986 -0.7744
C -0.2112 -0.4650 0.3493
H 0.0875 -0.8008 -1.7106
N 0.7581 1.1739 -1.1545
H -0.0585 1.4495 1.4094
H -0.1141 1.5839 -1.4622
S -1.3624 -0.3096 2.5368
N -0.8045 -1.6765 0.5707
H 1.4251 1.3150 -1.8999
C -0.4219 0.4384 1.3566

Vibrational wavenumbers, cm⁻¹: 70, 178, 228, 275, 444, 517, 562, 635, 667, 806, 811, 861, 897, 981, 1012, 1077, 1132, 1186, 1265, 1290, 1350, 1437, 1509, 1545, 1664, 3023, 3076, 3272, 3510, 3599
Zero-point energy: 2.410 eV
Entropy at 298.15 K (vibrations below 60 cm^-1 counted as 60): 342.0 J/(mol K)
Rotational constants (GHz): 5.877, 1.542, 1.246

## CC[C@]1(S[C@H]2CCCc3[nH]nc(Cl)c32)C[C@H]1Cl, C12H16Cl2N2S

33
CC[C@]1(S[C@H]2CCCc3[nH]nc(Cl)c32)C[C@H]1Cl
H -1.3283 -3.8194 -0.6799
H 1.1162 2.0339 -1.0460
C 0.8354 -2.4019 -2.3321
H 1.2706 1.1717 1.8727
S -0.5139 -0.3769 -1.0353
Cl 2.6636 -0.2850 -2.1719
C 1.9434 -1.7586 -1.5632
C -2.6640 1.4292 0.9970
C 0.3572 -2.7716 0.1760
C 1.3232 2.2484 0.0032
H 2.3591 2.5793 0.0671
H 1.0716 -3.5888 0.0458
H -1.7797 -2.5356 0.4346
C -0.9663 2.7864 0.6887
Cl -3.6374 0.0408 1.2075
C -0.2618 0.3648 0.6163
H 0.4767 -1.8564 -3.1929
H -2.2742 4.4453 0.8825
H 0.6242 -2.2834 1.1164
C 0.3926 3.3634 0.4918
N -2.1250 3.4538 0.8767
H 2.6860 -2.3881 -1.0967
H 0.7573 3.7707 1.4387
C -1.0562 -3.3293 0.2550
C 1.1367 0.9621 0.8064
C -1.2739 1.4463 0.7622
H 0.3681 4.1855 -0.2249
H 1.8921 0.2318 0.5185
H -1.1365 -4.0592 1.0590
H -0.4483 -0.4176 1.3532
H 0.8272 -3.4791 -2.4224
N -3.1879 2.6397 1.0688
C 0.5522 -1.8023 -0.9728

Vibrational wavenumbers, cm⁻¹: 28, 49, 70, 74, 94, 117, 149, 158, 164, 185, 228, 238, 261, 304, 322, 340, 349, 383, 404, 433, 456, 485, 503, 536, 564, 581, 664, 684, 702, 715, 742, 771, 789, 868, 878, 880, 901, 942, 950, 972, 992, 1021, 1032, 1066, 1070, 1094, 1103, 1112, 1124, 1160, 1169, 1190, 1215, 1221, 1243, 1251, 1267, 1302, 1313, 1319, 1346, 1365, 1373, 1379, 1388, 1419, 1433, 1439, 1475, 1480, 1489, 1497, 1498, 1500, 1514, 1545, 1629, 3019, 3026, 3027, 3040, 3057, 3060, 3067, 3078, 3100, 3108, 3116, 3126, 3136, 3186, 3232, 3681
Zero-point energy: 7.255 eV
Entropy at 298.15 K (vibrations below 60 cm^-1 counted as 60): 551.0 J/(mol K)
Rotational constants (GHz): 0.520, 0.271, 0.195